## Enthalpies of homolysis, calculated (gas phase, 298.15 K, ±0.5 kcal/mol)

### CSCNC(C)=O

bond	radicals formed	enthalpy of homolysis (kcal/mol)
N-H	CSC[N]C(C)=O + [H] (hydrogen atom)	107.3
C-H	[CH2]C(=O)NCSC + [H] (hydrogen atom)	98.4
C-N	CSC[NH] + C[C]=O (acetyl radical)	96.4
C-H	[CH2]SCNC(C)=O + [H] (hydrogen atom)	94.4
C-H	CS[CH]NC(C)=O + [H] (hydrogen atom)	91.6
C-N	[CH2]SC + CC([NH])=O	88.8
C-C	CSCN[C]=O + [CH3] (methyl radical)	88.5
C-S	[CH3] (methyl radical) + CC(=O)NC[S]	75.2
C-S	C[S] + [CH2]NC(C)=O	67.5

### N#CCC(=O)NCCN

bond	radicals formed	enthalpy of homolysis (kcal/mol)
C-C	[C]#N + [CH2]C(=O)NCCN	116.8
N-H	N#CCC(=O)[N]CCN + [H] (hydrogen atom)	110.7
C-N	N#CCC([NH])=O + [CH2]CN	101.8
C-N	N#CC[C]=O + [NH]CCN	101.7
N-H	N#CCC(=O)NCC[NH] + [H] (hydrogen atom)	100.6
C-H	N#CCC(=O)N[CH]CN + [H] (hydrogen atom)	92.8
C-H	N#CCC(=O)NC[CH]N + [H] (hydrogen atom)	91.6
C-H	N#C[CH]C(=O)NCCN + [H] (hydrogen atom)	91.5
C-N	[CH2]CNC(=O)CC#N + [NH2] (amino radical)	88.1
C-C	[CH2]C#N + NCCN[C]=O	80.4
C-C	[CH2]NC(=O)CC#N + [CH2]N	78.3

### N#CCC(=O)NCF

bond	radicals formed	enthalpy of homolysis (kcal/mol)
C-C	[C]#N + [CH2]C(=O)NCF	115.4
N-H	N#CCC(=O)[N]CF + [H] (hydrogen atom)	112.9
C-F	[CH2]NC(=O)CC#N + [F] (fluorine atom)	108.4
C-N	N#CCC([NH])=O + [CH2]F	103.4
C-H	N#CCC(=O)N[CH]F + [H] (hydrogen atom)	99.3
C-N	N#CC[C]=O + [NH]CF	98.8
C-H	N#C[CH]C(=O)NCF + [H] (hydrogen atom)	91.6
C-C	[CH2]C#N + O=[C]NCF	80.1

### N#CCC(=O)NCS

bond	radicals formed	enthalpy of homolysis (kcal/mol)
C-C	[C]#N + [CH2]C(=O)NCS	115.7
N-H	N#CCC(=O)[N]CS + [H] (hydrogen atom)	110.0
C-N	N#CC[C]=O + [NH]CS	100.2
C-N	N#CCC([NH])=O + [CH2]S	93.4
C-H	N#CCC(=O)N[CH]S + [H] (hydrogen atom)	92.4
C-H	N#C[CH]C(=O)NCS + [H] (hydrogen atom)	91.5
S-H	N#CCC(=O)NC[S] + [H] (hydrogen atom)	88.4
C-C	[CH2]C#N + O=[C]NCS	81.0
C-S	[CH2]NC(=O)CC#N + [SH] (sulfanyl radical)	68.7

### N#CCNC(=O)CBr

bond	radicals formed	enthalpy of homolysis (kcal/mol)
N-H	N#CC[N]C(=O)CBr + [H] (hydrogen atom)	110.2
C-C	[C]#N + [CH2]NC(=O)CBr	109.4
C-N	N#CC[NH] + O=[C]CBr	96.8
C-H	N#CCNC(=O)[CH]Br + [H] (hydrogen atom)	94.2
C-C	N#CCN[C]=O + [CH2]Br	87.5
C-N	[CH2]C#N + [NH]C(=O)CBr	86.8
C-H	N#C[CH]NC(=O)CBr + [H] (hydrogen atom)	85.1
C-Br	[CH2]C(=O)NCC#N + [Br] (bromine atom)	65.8

### N#CCNC(=O)CC=O

bond	radicals formed	enthalpy of homolysis (kcal/mol)
C-C	[C]#N + [CH2]NC(=O)CC=O	109.7
N-H	N#CC[N]C(=O)CC=O + [H] (hydrogen atom)	109.5
C-N	N#CC[NH] + O=[C]CC=O	99.1
C-H	N#CCNC(=O)C[C]=O + [H] (hydrogen atom)	90.8
C-H	N#CCNC(=O)[CH]C=O + [H] (hydrogen atom)	90.5
C-N	[CH2]C#N + [NH]C(=O)CC=O	87.4
C-H	N#C[CH]NC(=O)CC=O + [H] (hydrogen atom)	84.8
C-C	N#CCN[C]=O + [CH2]C=O	82.6
C-C	[CH2]C(=O)NCC#N + [CH]=O (formyl radical)	80.4